**Computed conformers of C=C(C)c1cc(CC(C)=O)n[nH]1 (isolated molecules, atoms numbered as in the SMILES, hydrogens last, from a machine-learned potential, ±0.1 kcal/mol)**

conformer	shape	ΔE (kcal/mol)
1	C1-C2-C4-C5 171°; C5-C6-C7-C8 70°; C6-C7-C8-C9 75°	0.00
2	C1-C2-C4-C5 -167°; C5-C6-C7-C8 72°; C6-C7-C8-C9 75°	0.01
3	C1-C2-C4-C5 -164°; C5-C6-C7-C8 73°; C6-C7-C8-C9 65°	0.11
4	C1-C2-C4-C5 2°; C5-C6-C7-C8 70°; C6-C7-C8-C9 64°	0.54
5	C1-C2-C4-C5 -1°; C5-C6-C7-C8 111°; C6-C7-C8-C9 -33°	1.51